Geometry and vibrations of COCC(=N)N(C)C, C5H12N2O, computed (isolated molecules, Å, at the energy minimum)

Frequencies (harmonic, cm-1): 70, 107, 162, 168, 176, 183, 238, 263, 352, 394, 443, 492, 567, 615, 823, 902, 946, 981, 1049, 1083, 1111, 1127, 1165, 1176, 1188, 1233, 1264, 1314, 1332, 1371, 1445, 1457, 1476, 1482, 1494, 1495, 1502, 1504, 1514, 1520, 1538, 1680, 2991, 3008, 3010, 3012, 3075, 3089, 3099, 3101, 3150, 3150, 3165, 3489
Zero-point energy: 4.819 eV
Entropy at 298.15 K (vibrations below 60 cm^-1 counted as 60): 397.9 J/(mol K)
Rotational constants (GHz): 3.969, 1.235, 1.046

20
COCC(=N)N(C)C
C -1.5820 1.2859 -0.8017
C 2.8476 -0.2124 0.8120
H 0.6191 -1.6034 1.4500
H -2.7260 -1.2604 -0.3838
N -0.1085 -1.5676 0.7405
H -2.3693 1.4390 -0.0545
H -1.4155 -2.0251 -1.2778
H 3.5976 -0.5807 1.5050
C -0.1674 -0.3744 0.2872
O 1.7738 0.2830 1.5913
H -0.8135 2.0383 -0.6536
H 3.2794 0.5858 0.2025
H 1.1066 1.3328 -0.0492
N -1.0246 -0.0522 -0.7446
H -2.0138 1.4433 -1.7876
C -1.9537 -1.0937 -1.1413
H 0.1313 1.4281 1.4243
H -2.4253 -0.7963 -2.0758
H 2.5256 -1.0266 0.1594
C 0.7188 0.7567 0.7977